## Calculated bond lengths and angles of C=C[C@@H](OC/C=C/Cl)c1ccc(C(F)(F)F)cc1 (gas phase, atoms numbered as in the SMILES, hydrogens last)

| bond | length (Å) |
| --- | --- |
| C1=C2 | 1.330 |
| C2-C3 | 1.497 |
| C3-O4 | 1.423 |
| O4-C5 | 1.422 |
| C5-C6 | 1.497 |
| C6=C7 | 1.328 |
| C7-Cl8 | 1.724 |
| C3-C9 | 1.514 |
| C9:C10 | 1.391 |
| C10:C11 | 1.391 |
| C11:C12 | 1.389 |
| C12-C13 | 1.499 |
| C13-F14 | 1.338 |
| C13-F15 | 1.341 |
| C13-F16 | 1.336 |
| C12:C17 | 1.393 |
| C17:C18 | 1.387 |
| C18:C9 | 1.395 |
| C1-H19 | 1.082 |
| C1-H20 | 1.080 |
| C2-H21 | 1.084 |
| C3-H22 | 1.095 |
| C5-H23 | 1.089 |
| C5-H24 | 1.094 |
| C6-H25 | 1.083 |
| C7-H26 | 1.081 |
| C10-H27 | 1.083 |
| C11-H28 | 1.080 |
| C17-H29 | 1.080 |
| C18-H30 | 1.082 |

| angle | value (degrees) |
| --- | --- |
| C1-C2-C3 | 123.2 |
| C2-C3-O4 | 106.7 |
| C2-C3-C9 | 110.8 |
| O4-C3-C9 | 111.7 |
| C3-O4-C5 | 113.7 |
| O4-C5-C6 | 112.4 |
| C5-C6-C7 | 121.4 |
| C6-C7-Cl8 | 123.1 |
| C3-C9-C10 | 120.4 |
| C3-C9-C18 | 120.2 |
| C10-C9-C18 | 119.3 |
| C9-C10-C11 | 120.6 |
| C10-C11-C12 | 119.5 |
| C11-C12-C13 | 120.3 |